One bond to hydrogen stretched or pressed: calculated positions (bohr) and forces (hartree/bohr, ±0.00018); atoms in the order of the SMILES, hydrogens last

molecule                            bond     relaxed length (bohr)  length (bohr)  force on H, away from its neighbour (hartree/bohr)  energy above the relaxed shape (hartree)
CC(=O)O[C@@H](O)[C@@H](O)CC(F)(F)F  C7–H19   2.067                  2.482          -0.0731                                             0.0186
CN(C)c1ccc(C(C)(C)C)cc1             C12–H31  2.043                  2.247          -0.0546                                             0.0062

## CC(=O)O[C@@H](O)[C@@H](O)CC(F)(F)F

atom x y z Fx Fy Fz
C1 4.621 3.496 1.815 0.0002 0.0002 -0.0001
C2 3.621 0.856 1.733 0.0000 -0.0003 0.0000
O3 4.840 -1.041 2.092 -0.0001 0.0002 -0.0001
O4 1.129 0.816 1.221 -0.0006 0.0009 0.0002
C5 0.088 -1.672 0.965 -0.0026 -0.0061 -0.0002
O6 0.157 -2.980 3.240 0.0004 0.0005 0.0002
C7 -2.684 -1.408 0.260 -0.0234 -0.0543 -0.0104
O8 -4.082 -0.440 2.311 0.0029 -0.0038 -0.0055
C9 -3.193 0.382 -1.924 -0.0025 -0.0039 -0.0006
C10 -2.153 -0.456 -4.430 -0.0003 -0.0013 0.0001
F11 -2.890 -2.801 -5.034 0.0002 0.0008 -0.0007
F12 0.385 -0.450 -4.479 0.0002 0.0001 0.0000
F13 -2.924 1.074 -6.285 -0.0001 0.0003 0.0000
H14 4.226 4.440 0.032 0.0000 0.0000 0.0000
H15 6.638 3.453 2.168 -0.0001 -0.0001 0.0000
H16 3.662 4.542 3.303 -0.0001 -0.0001 0.0000
H17 1.160 -2.649 -0.495 0.0000 0.0001 -0.0001
H18 1.911 -3.332 3.582 0.0000 0.0001 0.0000
H19 -3.462 -3.690 -0.328 0.0243 0.0669 0.0167
H20 -3.507 -1.311 3.801 0.0003 -0.0003 -0.0001
H21 -5.233 0.547 -2.139 0.0005 0.0002 0.0001
H22 -2.433 2.244 -1.503 0.0004 -0.0001 0.0005

## CN(C)c1ccc(C(C)(C)C)cc1

atom x y z Fx Fy Fz
C1 -1.957 -1.600 7.358 0.0005 0.0007 0.0000
N2 -2.904 -2.363 4.907 -0.0001 -0.0005 -0.0005
C3 -3.730 -4.967 4.744 0.0001 0.0000 0.0002
C4 -1.706 -1.354 2.790 0.0005 0.0006 0.0004
C5 -0.235 0.850 2.955 -0.0001 0.0001 -0.0003
C6 0.873 1.892 0.824 -0.0005 -0.0009 0.0003
C7 0.620 0.814 -1.575 0.0000 -0.0005 -0.0027
C8 1.885 2.038 -3.855 -0.0002 0.0007 0.0003
C9 1.404 0.561 -6.284 -0.0005 0.0001 -0.0002
C10 4.745 2.164 -3.421 0.0004 -0.0006 -0.0008
C11 0.855 4.724 -4.203 0.0008 -0.0002 -0.0001
C12 -0.812 -1.386 -1.718 -0.0067 -0.0235 -0.0434
C13 -1.942 -2.463 0.399 -0.0007 -0.0017 -0.0018
H14 0.057 -2.028 7.611 -0.0002 -0.0001 0.0000
H15 -2.228 0.419 7.646 0.0000 -0.0002 -0.0001
H16 -3.025 -2.579 8.812 -0.0002 -0.0002 0.0001
H17 -2.177 -6.278 4.329 -0.0001 0.0002 0.0000
H18 -5.164 -5.183 3.287 0.0000 0.0000 0.0000
H19 -4.579 -5.499 6.535 -0.0001 -0.0001 -0.0001
H20 0.050 1.772 4.750 0.0000 0.0001 0.0001
H21 1.979 3.596 1.059 0.0001 0.0002 -0.0001
H22 2.159 -1.351 -6.167 0.0002 -0.0002 -0.0001
H23 -0.609 0.440 -6.712 0.0004 0.0002 0.0000
H24 2.327 1.513 -7.859 0.0004 0.0003 -0.0003
H25 5.206 3.259 -1.741 0.0001 0.0003 0.0004
H26 5.675 3.052 -5.036 -0.0003 -0.0002 0.0004
H27 5.525 0.271 -3.181 0.0000 0.0004 0.0000
H28 -1.173 4.684 -4.548 -0.0006 0.0000 0.0000
H29 1.196 5.881 -2.534 0.0000 0.0001 0.0000
H30 1.773 5.635 -5.810 -0.0001 0.0000 0.0000
H31 -1.100 -2.423 -3.690 0.0068 0.0248 0.0482
H32 -3.012 -4.181 0.154 0.0000 0.0002 0.0002